Heats of reaction (calculated, gas phase, 298.15 K, machine-learned potential, ±3 kJ/mol)

reaction	heat of reaction (kJ/mol)
OCCn1cnc(O)c1 + ClCl → Oc1cn(CC(O)Cl)cn1 + Cl	-136.9
OCCn1cnc(O)c1 + ClCl → OCCn1cnc(O)c1Cl + Cl	-107.7
OCCn1cnc(O)c1 + C → CCn1cnc(O)c1 + CO	26.6
O=c1cc[nH]c(=O)[nH]1 + O[N+](=O)[O-] → O=c1[nH]cc([N+](=O)[O-])c(=O)[nH]1 + O	-87.7
O=c1cc[nH]c(=O)[nH]1 + O[N+](=O)[O-] → O=c1cc([N+](=O)[O-])[nH]c(=O)[nH]1 + O	-101.9
O=c1cc[nH]c(=O)[nH]1 + ClCl → O=c1[nH]cc(Cl)c(=O)[nH]1 + Cl	-101.3
O=c1cc[nH]c(=O)[nH]1 + ClCl → O=c1cc(Cl)[nH]c(=O)[nH]1 + Cl	-113.9